## Computed enthalpies of isomers (isolated molecules, 298.15 K)

### C6H5N3O (±0.009 eV)

isomer: ΔH relative to the lowest isomer listed (eV)
[N-]=[N+]=N/C=C/c1ccco1: 0.000
[N-]=[N+]=N/C=C\c1ccco1: 0.011

### C5H8FNOS (±0.008 eV)

CS/C=N/C(=O)CCF: 0.000
CS/C=N\C(=O)CCF: 0.127

### C8H16O4S (±0.01 eV)

CS(=O)(=O)C[C@@H](O)[C@@H](O)C1CCC1: 0.000
CS(=O)(=O)C[C@@H](O)[C@H](O)C1CCC1: 0.016

### C8H7F2N3O2S (±0.03 eV)

NS(=O)(=O)c1[nH]cc2cncc(C(F)F)c12: 0.000
COC(=O)n1c(C(F)F)nc(SC)c1C#N: 0.093
O=[N+]([O-])c1ccc(NC(=S)NC(F)F)cc1: 1.946

### C5H7NO5 (±0.009 eV)

COC(=O)/C=N/OC(=O)CO: 0.000
COC(=O)/C=N\OC(=O)CO: 0.135

### C8H12O4 (±0.01 eV)

COC(=O)CC(=O)/C=C/CCO: 0.000
COC(=O)CC(=O)/C=C\CCO: 0.091